Calculated positions (Å), relaxed molecules. Atoms in the order of the SMILES, hydrogens last

**O=C(Cc1cccs1)C(F)F**

17
O=C(Cc1cccs1)C(F)F
O 0.206 2.027 -0.353
C 0.011 1.509 0.716
C -0.128 0.020 0.959
C -0.136 -0.791 -0.291
C 0.935 -1.294 -0.974
C 0.562 -1.975 -2.164
C -0.789 -1.971 -2.363
S -1.605 -1.143 -1.108
C -0.107 2.394 1.958
F -1.353 2.266 2.475
F 0.769 1.970 2.903
H 0.705 -0.277 1.602
H -1.030 -0.136 1.555
H 1.954 -1.177 -0.635
H 1.259 -2.447 -2.837
H -1.345 -2.414 -3.171
H 0.086 3.439 1.727

Double bond: O1=C2
Aromatic bonds: C4:C5, C4:S8, C5:C6, C6:C7, C7:S8

Angles: O1–C2–C3 125°, O1–C2–C9 119°, C3–C2–C9 116°, C2–C3–C4 114°, C3–C4–C5 128°, C3–C4–S8 121°, C5–C4–S8 111°, C4–C5–C6 113°, C5–C6–C7 112°, C6–C7–S8 111°, C4–S8–C7 92°, C2–C9–F10 109°, C2–C9–F11 110°, F10–C9–F11 107°

**NC[C@@H](CO)CF**

17
NC[C@@H](CO)CF
N -0.602 1.852 0.603
C 0.527 0.972 0.263
C 0.080 -0.485 0.220
C -0.966 -0.728 -0.866
O -2.205 -0.115 -0.590
C 1.265 -1.392 -0.019
F 2.199 -1.252 1.001
H -0.851 1.729 1.577
H -0.336 2.821 0.494
H 0.877 1.256 -0.732
H 1.368 1.077 0.950
H -0.364 -0.754 1.184
H -1.161 -1.797 -0.960
H -0.565 -0.383 -1.828
H -1.993 0.786 -0.302
H 1.769 -1.150 -0.956
H 0.960 -2.438 -0.039

Angles: N1–C2–C3 111°, C2–C3–C4 112°, C2–C3–C6 110°, C4–C3–C6 109°, C3–C4–O5 113°, C3–C6–F7 111°

**O=C/C=C/[C@@H]1C[C@H]1c1ccc(F)cc1**

25
O=C/C=C/[C@@H]1C[C@H]1c1ccc(F)cc1
O -0.529 3.938 4.186
C -0.695 2.806 3.788
C -0.717 2.421 2.377
C -0.911 1.140 2.032
C -0.949 0.627 0.663
C -1.869 -0.531 0.336
C -0.396 -0.760 0.385
C 0.389 -0.992 -0.859
C 1.672 -0.453 -0.982
C 2.437 -0.675 -2.118
C 1.898 -1.444 -3.135
F 2.631 -1.661 -4.240
C 0.634 -1.994 -3.053
C -0.116 -1.763 -1.903
H -0.845 1.972 4.500
H -0.575 3.203 1.643
H -1.051 0.410 2.826
H -0.804 1.354 -0.124
H -2.345 -0.505 -0.632
H -2.477 -0.923 1.139
H -0.029 -1.277 1.263
H 2.072 0.152 -0.179
H 3.429 -0.262 -2.227
H 0.252 -2.588 -3.870
H -1.105 -2.192 -1.818

Double bonds: O1=C2, C3=C4
Aromatic bonds: C8:C9, C8:C14, C9:C10, C10:C11, C11:C13, C13:C14

Angles: O1–C2–C3 124°, C2–C3–C4 120°, C3–C4–C5 125°, C4–C5–C6 119°, C4–C5–C7 119°, C6–C5–C7 59°, C5–C6–C7 61°, C5–C7–C6 60°, C5–C7–C8 119°, C6–C7–C8 121°, C7–C8–C9 120°, C7–C8–C14 121°, C9–C8–C14 119°, C8–C9–C10 121°, C9–C10–C11 118°, C10–C11–F12 119°, C10–C11–C13 122°, F12–C11–C13 119°, C11–C13–C14 118°, C8–C14–C13 121°

**CC(=O)N[C@@H]1N[C@H]1[S@@](C)=O**

20
CC(=O)N[C@@H]1N[C@H]1[S@@](C)=O
C -0.316 -3.580 -0.758
C -0.649 -2.182 -0.305
O -1.300 -1.949 0.697
N -0.197 -1.184 -1.115
C -0.432 0.184 -0.809
N 0.730 1.050 -0.999
C 0.242 0.786 0.350
S -0.637 2.142 1.141
C 0.833 2.928 1.810
O -1.086 2.990 0.003
H 0.599 -3.620 -1.346
H -1.136 -3.954 -1.369
H -0.224 -4.217 0.116
H 0.414 -1.390 -1.885
H -1.398 0.586 -1.087
H 0.378 1.971 -1.274
H 0.858 0.180 1.001
H 0.513 3.856 2.276
H 1.525 3.129 0.995
H 1.279 2.269 2.553

Double bonds: C2=O3, S8=O10

Angles: C1–C2–O3 123°, C1–C2–N4 115°, O3–C2–N4 122°, C2–N4–C5 121°, N4–C5–N6 114°, N4–C5–C7 119°, N6–C5–C7 60°, C5–N6–C7 60°, C5–C7–N6 60°, C5–C7–S8 116°, N6–C7–S8 116°, C7–S8–C9 95°, C7–S8–O10 104°, C9–S8–O10 106°

**NC(=O)[C@@H]1C(=O)OC[C@H]1C1CCC1**

26
NC(=O)[C@@H]1C(=O)OC[C@H]1C1CCC1
N 1.320 -0.952 -3.184
C 1.088 -0.244 -2.053
O 1.829 0.617 -1.624
C -0.171 -0.661 -1.292
C -1.407 -0.762 -2.175
O -1.489 -1.257 -3.267
O -2.459 -0.207 -1.555
C -2.104 0.190 -0.217
C -0.579 0.290 -0.175
C -0.028 -0.040 1.192
C -0.375 0.900 2.372
C 1.039 0.629 2.932
C 1.465 0.201 1.512
H 2.075 -0.628 -3.763
H 0.537 -1.414 -3.621
H 0.011 -1.670 -0.906
H -2.474 -0.576 0.467
H -2.611 1.128 -0.011
H -0.264 1.296 -0.457
H -0.301 -1.067 1.455
H -1.235 0.657 2.992
H -0.463 1.930 2.023
H 1.569 1.458 3.396
H 1.032 -0.217 3.618
H 1.846 1.038 0.931
H 2.148 -0.639 1.407

Double bonds: C2=O3, C5=O6

Angles: N1–C2–O3 124°, N1–C2–C4 114°, O3–C2–C4 121°, C2–C4–C5 113°, C2–C4–C9 115°, C5–C4–C9 104°, C4–C5–O6 128°, C4–C5–O7 110°, O6–C5–O7 122°, C5–O7–C8 110°, O7–C8–C9 107°, C4–C9–C8 102°, C4–C9–C10 115°, C8–C9–C10 112°, C9–C10–C11 118°, C9–C10–C13 120°, C11–C10–C13 88°, C10–C11–C12 88°, C11–C12–C13 88°, C10–C13–C12 88°

**C[C@@H](CCc1ccccc1)N[N+](=O)[O-]**

28
C[C@@H](CCc1ccccc1)N[N+](=O)[O-]
C -1.919 -0.409 1.892
C -0.546 0.242 1.956
C 0.606 -0.741 1.726
C 0.497 -1.639 0.487
C 0.457 -0.885 -0.818
C -0.677 -0.911 -1.629
C -0.730 -0.174 -2.810
C 0.358 0.597 -3.196
C 1.500 0.621 -2.402
C 1.548 -0.114 -1.225
N -0.570 1.368 1.018
N 0.492 2.242 1.053
O 0.676 2.904 0.045
O 1.129 2.321 2.092
H -2.154 -0.743 0.882
H -1.948 -1.275 2.550
H -2.687 0.295 2.203
H -0.410 0.686 2.939
H 0.664 -1.380 2.610
H 1.540 -0.178 1.696
H 1.359 -2.309 0.486
H -0.387 -2.274 0.564
H -1.527 -1.516 -1.337
H -1.620 -0.203 -3.423
H 0.319 1.176 -4.107
H 2.349 1.223 -2.693
H 2.439 -0.079 -0.610
H -0.757 1.155 0.047

Double bond: N12=O13
Aromatic bonds: C5:C6, C5:C10, C6:C7, C7:C8, C8:C9, C9:C10

Angles: C1–C2–C3 113°, C1–C2–N11 107°, C3–C2–N11 114°, C2–C3–C4 116°, C3–C4–C5 114°, C4–C5–C6 121°, C4–C5–C10 121°, C6–C5–C10 118°, C5–C6–C7 121°, C6–C7–C8 120°, C7–C8–C9 120°, C8–C9–C10 120°, C5–C10–C9 121°, C2–N11–N12 117°, N11–N12–O13 116°, N11–N12–O14 118°, O13–N12–O14 126°

**C=C[C@@H]1C(=O)NC(=O)[C@@H]1CC#N**

20
C=C[C@@H]1C(=O)NC(=O)[C@@H]1CC#N
C 2.464 0.005 0.821
C 1.468 -0.351 0.013
C 0.093 -0.711 0.503
C -0.323 -2.026 -0.150
O 0.058 -3.135 0.112
N -1.205 -1.708 -1.176
C -1.579 -0.378 -1.212
O -2.255 0.144 -2.060
C -1.004 0.269 0.037
C -0.598 1.716 -0.207
C -0.183 2.356 1.040
N 0.137 2.822 2.049
H 3.436 0.260 0.426
H 2.328 0.053 1.892
H 1.629 -0.387 -1.060
H 0.112 -0.829 1.584
H -1.547 -2.392 -1.833
H -1.815 0.255 0.770
H -1.441 2.260 -0.631
H 0.225 1.776 -0.919

Double bonds: C1=C2, C4=O5, C7=O8
Triple bond: C11#N12

Angles: C1–C2–C3 123°, C2–C3–C4 108°, C2–C3–C9 114°, C4–C3–C9 103°, C3–C4–O5 128°, C3–C4–N6 107°, O5–C4–N6 125°, C4–N6–C7 114°, N6–C7–O8 126°, N6–C7–C9 107°, O8–C7–C9 127°, C3–C9–C7 104°, C3–C9–C10 118°, C7–C9–C10 112°, C9–C10–C11 111°, C10–C11–N12 178°

**CC#C[C@@](O)(CC(F)F)OC**

21
CC#C[C@@](O)(CC(F)F)OC
C 0.377 3.604 0.751
C 0.338 2.169 0.491
C 0.319 0.983 0.277
C 0.233 -0.467 0.028
O 1.544 -0.964 0.089
C -0.685 -1.117 1.066
C -1.017 -2.549 0.744
F -1.801 -3.064 1.725
F 0.127 -3.311 0.721
O -0.368 -0.746 -1.215
C 0.293 -0.163 -2.332
H 0.121 3.811 1.788
H -0.333 4.127 0.114
H 1.371 4.002 0.558
H 1.484 -1.924 0.124
H -0.209 -1.073 2.042
H -1.621 -0.564 1.104
H -1.516 -2.687 -0.210
H 1.335 -0.475 -2.372
H 0.240 0.925 -2.284
H -0.234 -0.518 -3.211

Triple bond: C2#C3

Angles: C1–C2–C3 179°, C2–C3–C4 178°, C3–C4–O5 107°, C3–C4–C6 110°, C3–C4–O10 112°, O5–C4–C6 112°, O5–C4–O10 112°, C6–C4–O10 105°, C4–C6–C7 113°, C6–C7–F8 110°, C6–C7–F9 110°, F8–C7–F9 106°, C4–O10–C11 114°